## Computed geometry and vibrations (gas phase, Å, at the energy minimum)

### C=CO[C@H](/C=C/C(=C)C)[C@H]1CO1, C10H14O2

26
C=CO[C@H](/C=C/C(=C)C)[C@H]1CO1 C10H14O2
C 1.18 -2.25 -1.85
C 0.58 -2.70 -0.76
O -0.45 -2.14 -0.06
C -1.07 -0.99 -0.63
C -0.34 0.29 -0.36
C 0.76 0.38 0.41
C 1.47 1.62 0.69
C 2.55 1.59 1.49
C 0.97 2.90 0.09
C -2.47 -1.00 -0.06
C -2.81 -0.28 1.17
O -3.18 0.24 -0.12
H 0.93 -1.31 -2.32
H 1.97 -2.84 -2.28
H 0.87 -3.63 -0.29
H -1.15 -1.14 -1.71
H -0.77 1.16 -0.82
H 1.16 -0.52 0.86
H 2.90 0.66 1.92
H 3.10 2.49 1.72
H 1.59 3.74 0.39
H 0.97 2.84 -1.00
H -0.06 3.10 0.41
H -3.05 -1.87 -0.33
H -2.03 0.28 1.67
H -3.63 -0.63 1.77

Frequencies (harmonic, cm-1): 36, 63, 66, 95, 123, 155, 178, 214, 218, 261, 268, 296, 415, 435, 475, 494, 540, 616, 675, 706, 734, 830, 839, 857, 857, 892, 912, 915, 969, 987, 999, 1004, 1028, 1040, 1068, 1075, 1096, 1139, 1164, 1184, 1237, 1275, 1295, 1323, 1347, 1354, 1364, 1376, 1416, 1443, 1448, 1450, 1489, 1505, 1531, 1664, 1680, 1707, 3004, 3035, 3096, 3122, 3132, 3145, 3146, 3166, 3180, 3184, 3206, 3221, 3237, 3275
Zero-point energy: 137.2 kcal/mol
Entropy at 298.15 K (vibrations below 60 cm^-1 counted as 60): 473.7 J/(mol K)
Rotational constants (GHz): 1.025, 0.691, 0.475

### C=CO[C@H](/C=C/C(=C)C)[C@@H]1CO1, C10H14O2

26
C=CO[C@H](/C=C/C(=C)C)[C@@H]1CO1 C10H14O2
C -2.11 0.52 1.99
C -1.55 -0.68 2.10
O -0.31 -1.07 1.71
C 0.56 -0.06 1.22
C 0.31 0.31 -0.21
C -0.54 -0.33 -1.02
C -0.75 -0.01 -2.43
C -1.63 -0.72 -3.15
C 0.04 1.12 -3.04
C 1.95 -0.61 1.38
C 2.77 -0.26 2.54
O 2.99 0.36 1.27
H -1.63 1.36 1.52
H -3.11 0.65 2.38
H -2.07 -1.52 2.55
H 0.48 0.83 1.85
H 0.93 1.12 -0.58
H -1.14 -1.14 -0.62
H -1.80 -0.51 -4.20
H -2.19 -1.52 -2.70
H -0.20 1.23 -4.09
H 1.11 0.94 -2.94
H -0.18 2.06 -2.53
H 2.14 -1.54 0.86
H 2.36 0.38 3.30
H 3.56 -0.93 2.85

Frequencies (harmonic, cm-1): 39, 58, 70, 97, 128, 150, 176, 205, 216, 248, 265, 325, 390, 432, 459, 495, 526, 603, 680, 705, 723, 837, 840, 857, 867, 888, 911, 926, 962, 988, 998, 1000, 1018, 1047, 1068, 1089, 1118, 1154, 1169, 1194, 1239, 1277, 1283, 1298, 1324, 1345, 1358, 1371, 1416, 1444, 1449, 1460, 1490, 1505, 1535, 1664, 1680, 1707, 3018, 3035, 3097, 3117, 3132, 3146, 3146, 3166, 3173, 3179, 3206, 3214, 3237, 3274
Zero-point energy: 137.1 kcal/mol
Entropy at 298.15 K (vibrations below 60 cm^-1 counted as 60): 474.8 J/(mol K)
Rotational constants (GHz): 1.176, 0.585, 0.436